**Conformers, calculated (isolated molecules, atoms numbered as in the SMILES, hydrogens last, ±0.1 kcal/mol)**

**CS(=O)(=O)c1cncc(C(=O)C[C@@H]2CCCN2)c1**

conformer: shape | energy above the lowest (kcal/mol)
1: C1-S2-C5-C6 83°; C8-C9-C10-O11 1°; C9-C10-C12-C13 -179°; C10-C12-C13-C14 -178° | 0.00
2: C1-S2-C5-C6 92°; C8-C9-C10-O11 16°; C9-C10-C12-C13 -99°; C10-C12-C13-C14 -177° | 1.31
3: C1-S2-C5-C6 98°; C8-C9-C10-O11 -172°; C9-C10-C12-C13 176°; C10-C12-C13-C14 -67° | 1.95
4: C1-S2-C5-C6 85°; C8-C9-C10-O11 -8°; C9-C10-C12-C13 -172°; C10-C12-C13-C14 61°; hydrogen bond N17-H···O11 2.23 Å | 2.01
5: C1-S2-C5-C6 -91°; C8-C9-C10-O11 176°; C9-C10-C12-C13 -175°; C10-C12-C13-C14 62°; hydrogen bond N17-H···O11 2.23 Å | 2.03

**CS(=O)(=O)c1cncc(C[C@@H]2CCOC2)c1**

1: C1-S2-C5-C6 -87°; C8-C9-C10-C11 -99°; C9-C10-C11-C12 178° | 0.00
2: C1-S2-C5-C6 -88°; C8-C9-C10-C11 -78°; C9-C10-C11-C12 -64° | 0.17
3: C1-S2-C5-C6 -87°; C8-C9-C10-C11 -82°; C9-C10-C11-C12 -64° | 0.26
4: C1-S2-C5-C6 87°; C8-C9-C10-C11 101°; C9-C10-C11-C12 -66° | 0.28
5: C1-S2-C5-C6 -84°; C8-C9-C10-C11 101°; C9-C10-C11-C12 -66° | 0.46

**CS(=O)(=O)c1cncc(CO)c1C#N**

1: C1-S2-C5-C6 113°; C8-C9-C10-O11 -4°; C9-C10-O11-H22 178° | 0.00
2: C1-S2-C5-C6 114°; C8-C9-C10-O11 -104°; C9-C10-O11-H22 -157° | 0.69
3: C1-S2-C5-C6 -2°; C8-C9-C10-O11 112°; C9-C10-O11-H22 81° | 3.78
4: C1-S2-C5-C6 0°; C8-C9-C10-O11 1°; C9-C10-O11-H22 -180° | 3.93

**CS(=O)(=O)c1cncc2c1[C@@H](S(=O)(=O)[C@@]1([N+](=O)[O-])CNCSC1)O2**

1: C1-S2-C5-C6 100°; C10-C11-S12-O13 -76°; C11-S12-C15-N16 69°; S12-C15-N16-O17 110°; S12 on C15 equatorial; N16 on C15 axial | 0.00
2: C1-S2-C5-C6 103°; C10-C11-S12-O13 48°; C11-S12-C15-N16 74°; S12-C15-N16-O17 113°; S12 on C15 axial; N16 on C15 equatorial; hydrogen bond N20-H···O13 2.27 Å | 3.36
3: C1-S2-C5-C6 -70°; C10-C11-S12-O13 -86°; C11-S12-C15-N16 64°; S12-C15-N16-O17 -70°; S12 on C15 equatorial; N16 on C15 axial | 4.33
4: C1-S2-C5-C6 84°; C10-C11-S12-O13 9°; C11-S12-C15-N16 -139°; S12-C15-N16-O17 108°; S12 on C15 equatorial; N16 on C15 axial | 5.40
5: C1-S2-C5-C6 -144°; C10-C11-S12-O13 54°; C11-S12-C15-N16 -46°; S12-C15-N16-O17 -82°; S12 on C15 equatorial; N16 on C15 axial | 6.79